Computed conformers (gas phase, atoms numbered as in the SMILES, hydrogens last, ±0.004 eV)

**CCc1c(F)ccnc1[C@H](O)Br**

conformer	shape	relative energy (eV)
1	C1-C2-C3-C4 -88°; N8-C9-C10-O11 22°; C9-C10-O11-H21 -26°; hydrogen bond O11-H···N8 1.99 Å	0.000
2	C1-C2-C3-C4 71°; N8-C9-C10-O11 18°; C9-C10-O11-H21 -23°; hydrogen bond O11-H···N8 1.96 Å	0.006

**CC(C)(C)/C=N\C(=O)C[C@H]1CO1**

conformer	shape	relative energy (eV)
1	C1-C2-C5-N6 -126°; C5-N6-C7-O8 -82°; N6-C7-C9-C10 -14°; C7-C9-C10-C11 -144°	0.000
2	C1-C2-C5-N6 -91°; C5-N6-C7-O8 75°; N6-C7-C9-C10 157°; C7-C9-C10-C11 -155°	0.032

**CNc1cc(N(c2cn[nH]c2)[C@H](NO)[Si](C)(C)C)nnn1**

conformer	shape	relative energy (eV)
1	C1-N2-C3-C4 -170°; C4-C5-N6-C7 -5°; C5-N6-C7-C8 -76°; C5-N6-C12-N13 -134°; N6-C12-N13-O14 55°	0.000
2	C1-N2-C3-C4 -10°; C4-C5-N6-C7 -15°; C5-N6-C7-C8 -54°; C5-N6-C12-N13 -118°; N6-C12-N13-O14 79°	0.073
3	C1-N2-C3-C4 -171°; C4-C5-N6-C7 15°; C5-N6-C7-C8 -82°; C5-N6-C12-N13 -92°; N6-C12-N13-O14 63°; hydrogen bond O14-H···N19 2.19 Å	0.084
4	C1-N2-C3-C4 -176°; C4-C5-N6-C7 -15°; C5-N6-C7-C8 -61°; C5-N6-C12-N13 66°; N6-C12-N13-O14 -91°; hydrogen bond O14-H···N19 1.80 Å	0.112
5	C1-N2-C3-C4 -171°; C4-C5-N6-C7 6°; C5-N6-C7-C8 88°; C5-N6-C12-N13 -121°; N6-C12-N13-O14 -96°	0.185

**N=C(CCl)OCO**

conformer	shape	relative energy (eV)
1	N1-C2-C3-Cl4 -1°; N1-C2-O5-C6 4°; C2-O5-C6-O7 -68°; O5-C6-O7-H13 72°; hydrogen bond O7-H···N1 2.15 Å	0.000
2	N1-C2-C3-Cl4 1°; N1-C2-O5-C6 0°; C2-O5-C6-O7 177°; O5-C6-O7-H13 71°	0.190

**NCc1cc2cccc(Br)c2[nH]1**

conformer	shape	relative energy (eV)
1	H13-N1-C2-C3 -71°; N1-C2-C3-C4 143°	0.000
2	H13-N1-C2-C3 55°; N1-C2-C3-C4 -104°	0.086
3	H13-N1-C2-C3 -65°; N1-C2-C3-C4 -17°	0.103

**CP(C)CC(=O)/C=C/c1ccc(F)cc1**

conformer	shape	relative energy (eV)
1	C1-P2-C4-C5 -49°; P2-C4-C5-O6 -86°; C4-C5-C7-C8 -180°; C7-C8-C9-C10 174°	0.000
2	C1-P2-C4-C5 -171°; P2-C4-C5-O6 106°; C4-C5-C7-C8 -179°; C7-C8-C9-C10 8°	0.006
3	C1-P2-C4-C5 -68°; P2-C4-C5-O6 106°; C4-C5-C7-C8 177°; C7-C8-C9-C10 178°	0.008
4	C1-P2-C4-C5 -63°; P2-C4-C5-O6 101°; C4-C5-C7-C8 6°; C7-C8-C9-C10 -169°	0.009
5	C1-P2-C4-C5 57°; P2-C4-C5-O6 -81°; C4-C5-C7-C8 1°; C7-C8-C9-C10 -1°	0.009